Conformers of CSC(=O)CC(=O)Br (calculated, isolated molecules, atoms numbered as in the SMILES, hydrogens last, ±0.4 kJ/mol)

conformer,shape,energy above the lowest (kJ/mol)
1,C1-S2-C3-O4 2°; S2-C3-C5-C6 -140°; C3-C5-C6-O7 -113°,0.0
2,C1-S2-C3-O4 2°; S2-C3-C5-C6 95°; C3-C5-C6-O7 -2°,0.7
3,C1-S2-C3-O4 -3°; S2-C3-C5-C6 -58°; C3-C5-C6-O7 119°,1.9